**Geometry (calculated, gas phase, Å, at the energy minimum)**

29
C9H18O2
H -0.26 2.07 1.73
H 1.80 3.30 1.33
H 0.71 -0.71 -1.29
H -1.45 -3.31 -0.51
H -2.54 -3.58 -2.74
H -0.53 -2.48 -1.77
O 0.91 0.55 2.50
H -0.44 -1.95 0.97
C -1.48 -2.48 -1.23
H 3.14 3.51 0.21
H -1.44 -0.25 2.31
C 0.06 1.06 1.47
O -1.65 -1.26 -0.53
C -0.63 -1.02 0.42
C 2.11 1.61 -0.00
H 0.06 1.52 -0.60
H -1.94 0.60 0.85
C 2.14 3.10 0.31
H 2.50 1.44 -1.01
C 0.68 -0.51 -0.22
H 1.48 3.65 -0.36
C -1.10 0.10 1.34
H 1.54 -1.00 0.24
C -2.63 -2.65 -2.19
H 2.79 1.07 0.66
H 1.69 1.11 2.56
C 0.72 0.99 0.09
H -2.65 -1.83 -2.90
H -3.58 -2.66 -1.65

Structure: CCO[C@H]1C[C@H](CC)[C@H](O)C1

29
C9H18O2
C 0.58 0.26 1.34
H -3.12 -0.54 -0.27
H -1.53 0.09 1.65
H 2.20 2.70 -1.34
H 0.25 -1.76 1.94
C -0.86 0.41 0.85
C 0.81 -1.23 1.17
H -1.74 -2.76 -1.87
H 2.60 3.98 -0.19
H 1.88 2.53 1.70
H -2.54 -1.35 -2.54
H 0.57 2.77 0.54
H -1.13 1.43 0.60
O 1.49 0.93 0.47
H 1.57 -0.47 -1.10
H 0.73 0.62 2.36
H 3.52 2.47 -0.19
C 1.56 2.33 0.67
H -0.84 -0.01 -1.28
H -2.39 -1.95 0.46
C -2.54 -2.03 -1.70
H -0.09 -2.56 -0.30
H 1.86 -1.51 1.24
H -3.49 -2.57 -1.69
C 2.53 2.91 -0.32
C 0.23 -1.53 -0.21
C -2.32 -1.27 -0.40
C -0.98 -0.56 -0.35
O 1.19 -1.34 -1.24

Structure: CCO[C@H]1C[C@H](CC)[C@@H](O)C1

29
C9H18O2
H -3.31 0.15 -0.44
O 0.70 3.15 -0.08
H -3.34 1.65 -1.36
C 0.59 1.75 0.09
H -1.94 2.76 0.41
H -0.86 -0.74 0.29
H 1.57 -4.35 1.45
H 1.62 -3.01 -0.65
H 1.72 1.35 -1.67
H 0.12 -2.73 0.24
H -1.87 1.25 1.30
C 1.79 -3.28 1.49
C 1.21 -2.59 0.28
H -0.79 1.70 -1.50
C -1.95 1.68 0.30
C -0.73 1.26 -0.50
C 1.02 -0.47 -0.74
H 1.36 -2.87 2.40
H -4.12 1.57 0.22
H 2.87 -3.15 1.52
H 2.61 0.90 -0.21
C 1.63 0.93 -0.67
H 0.62 1.49 1.15
H 1.29 -0.98 -1.66
C -0.51 -0.25 -0.62
H -1.07 -0.68 -1.45
C -3.25 1.24 -0.35
H 1.49 3.45 0.38
O 1.53 -1.21 0.36

Structure: CCO[C@H]1C[C@@H](CC)[C@H](O)C1

25
C7H14N2O2
H -2.46 2.50 3.04
C 1.38 -1.72 -1.96
O -0.71 2.98 1.34
N 0.81 -0.65 -1.18
C 0.99 0.71 0.85
H 2.57 -0.39 -0.11
N -2.00 1.69 2.67
H -2.33 0.78 2.91
C -0.62 -0.85 -0.97
C -1.06 1.87 1.70
H -0.79 -1.75 -0.36
H -2.29 0.20 -0.12
H 1.11 -0.79 -3.61
C -1.22 0.36 -0.27
H 1.09 -2.72 -1.59
H -1.09 -1.01 -1.94
O 0.93 -1.68 -3.29
H 2.47 -1.64 -1.91
C 1.50 -0.50 0.09
H 1.38 -1.41 0.72
H 1.19 1.61 0.27
H -1.10 1.24 -0.89
C -0.52 0.60 1.07
H -0.72 -0.24 1.73
H 1.51 0.80 1.80

Structure: NC(=O)C1CCN(CO)CC1

41
C14H20N4O2S
N 1.71 1.37 3.43
N -0.29 -2.18 -1.69
H 2.61 2.14 5.21
H 0.63 0.24 -4.53
O 1.26 -0.89 2.05
H 1.05 1.84 -2.18
C -0.00 2.10 -2.20
C 2.05 2.36 4.31
C 1.02 1.92 2.39
C 0.04 -0.64 -4.78
N -0.70 1.37 -1.15
C 0.10 -3.60 1.36
C -1.35 -3.98 1.16
H -2.59 1.16 -0.29
H 1.90 0.38 3.47
N 0.55 1.15 1.33
H 0.08 1.61 0.55
H -1.93 -3.12 0.81
H 0.22 -2.80 2.08
H 1.66 4.51 4.30
H -1.45 -4.79 0.43
H -1.78 -4.31 2.10
O 0.71 -3.19 0.11
C 0.22 -2.08 -0.44
H -2.25 2.76 -0.96
C 0.70 -0.19 1.20
C -2.13 1.68 -1.12
C -0.70 -0.94 -2.16
H -0.41 1.89 -3.20
C 0.89 3.27 2.60
H -0.39 -3.04 -2.19
H -0.32 -0.56 -5.80
H -0.10 3.17 -2.01
C 0.16 -0.74 -0.05
S -1.42 -0.76 -3.73
H -2.63 1.40 -2.05
C 1.56 3.55 3.83
H 0.66 -1.54 -4.69
H 0.39 3.97 1.95
H 0.69 -4.46 1.67
C -0.44 -0.03 -1.15

Structure: CCOc1[nH]c(SC)c(N(C)C)c1C(=O)Nc1ccc[nH]1

21
C9H10ClF
H -0.25 -2.75 1.62
H -1.95 -0.49 0.45
C 0.74 -0.96 1.03
H -2.57 -2.05 1.01
H -0.13 1.57 1.43
C 0.94 0.96 -2.23
F 1.91 -1.69 0.83
H -0.40 -2.37 -0.10
C 0.16 1.40 0.40
C 0.43 2.20 -1.86
C -0.42 -1.94 0.91
H 1.25 0.79 -3.25
H 0.78 -0.55 2.04
C 0.04 2.42 -0.54
H 0.35 2.99 -2.59
C -1.77 -1.32 1.13
C 0.66 0.16 0.03
H -0.34 3.38 -0.24
Cl -1.94 -0.66 2.79
C 1.05 -0.06 -1.30
H 1.45 -1.02 -1.58

Structure: F[C@H](CCCl)c1ccccc1